Calculated binding of pairs of molecules (gas phase, best geometry found, against the relaxed molecules far apart, from a machine-learned potential, ±0.4 kJ/mol):

| pair | energy gained on contact (kJ/mol) | closest contact |
| --- | --- | --- |
| acetamide, CC(N)=O with fluoroform, FC(F)F | 26 | O···H 2.19 Å |
| CSC[SiH3] with ammonia, N | 18 | H···H 2.51 Å |
| OCCCF with bromomethane, CBr | 14 | H···H 2.47 Å |
| COC[C@@H](O)S with methanol, CO | 36 | H···O 1.86 Å |
| COC[C@@H](F)Br with hydrogen fluoride, F | 38 | O···H 1.66 Å |
| C=CCCCN with pyrrole, c1cc[nH]c1 | 31 | N···H 1.99 Å |